Calculated geometry and vibrations (isolated molecules, Å, at the energy minimum)

C#CC[C@@H]1N[C@@H]1N(C)C, C7H12N2

21
C#CC[C@@H]1N[C@@H]1N(C)C C7H12N2
H 1.41 -0.75 -2.37
N 0.86 -0.05 0.73
N 0.93 -0.99 -1.51
H 0.84 2.01 1.30
H 2.26 -0.54 2.19
C 2.23 -0.29 1.13
C 0.78 0.19 -0.67
H -0.75 1.22 1.15
H 0.30 0.85 2.53
H -0.67 0.28 -2.31
H -4.36 1.10 0.07
H 2.88 0.58 0.96
H -1.80 -1.89 -1.46
C -2.61 -0.25 -0.44
C 0.28 1.07 1.46
H 2.62 -1.14 0.56
H -1.07 -1.57 0.11
C -0.37 -0.31 -1.45
C -3.54 0.47 -0.17
H 1.26 1.11 -1.03
C -1.47 -1.10 -0.79

Harmonic vibrations (cm^-1): 57, 80, 136, 166, 242, 255, 264, 325, 346, 372, 374, 477, 554, 582, 639, 650, 817, 845, 918, 947, 953, 985, 1042, 1044, 1072, 1127, 1144, 1172, 1181, 1230, 1252, 1263, 1284, 1321, 1338, 1411, 1439, 1462, 1471, 1494, 1495, 1504, 1510, 1523, 2174, 2941, 2946, 3029, 3058, 3081, 3085, 3113, 3131, 3138, 3152, 3465, 3529
Zero-point energy: 113.8 kcal/mol
Entropy at 298.15 K (vibrations below 60 cm^-1 counted as 60): 406.1 J/(mol K)
Rotational constants (GHz): 2.585, 1.145, 0.882

C#CC[C@@H]1N[C@@H]1O, C5H7NO

14
C#CC[C@@H]1N[C@@H]1O C5H7NO
H -1.94 -2.50 1.93
H -0.71 1.30 0.60
H 0.72 1.95 -1.08
C 0.55 -0.02 -1.43
C -0.02 0.56 1.00
H 1.04 -0.75 -2.07
N 1.35 1.15 -1.12
H 1.85 -0.37 0.32
H 0.46 1.00 1.87
C -1.40 -1.63 1.67
C 1.00 0.20 -0.05
H -1.31 -0.49 -1.32
O -0.79 0.21 -1.74
C -0.79 -0.62 1.40

Harmonic vibrations (cm^-1): 34, 135, 247, 275, 331, 337, 460, 493, 616, 651, 654, 808, 826, 936, 948, 978, 1039, 1096, 1165, 1169, 1224, 1263, 1291, 1321, 1341, 1402, 1455, 1480, 2172, 3061, 3106, 3152, 3166, 3462, 3503, 3804
Zero-point energy: 70.6 kcal/mol
Entropy at 298.15 K (vibrations below 60 cm^-1 counted as 60): 351.3 J/(mol K)
Rotational constants (GHz): 5.157, 1.914, 1.587

C#CC[C@@H]1N[C@H]1OC(F)(F)F, C6H6F3NO

17
C#CC[C@@H]1N[C@H]1OC(F)(F)F C6H6F3NO
O -2.03 0.49 0.31
H -0.38 0.70 -0.96
F -1.13 1.47 2.10
C 0.04 -0.89 0.54
C 2.27 -0.30 -2.12
C -1.92 1.61 1.02
H 1.98 -0.18 1.08
N -0.85 -1.38 -0.53
F -1.40 2.62 0.31
H -0.33 -1.56 -1.38
C -0.81 0.02 -0.24
C 1.97 -0.56 -0.98
H 1.93 -1.88 0.64
C 1.54 -0.89 0.37
H -0.31 -1.16 1.52
H 2.56 -0.06 -3.11
F -3.12 1.96 1.44

Harmonic vibrations (cm^-1): 30, 51, 85, 127, 147, 265, 298, 328, 337, 436, 449, 489, 613, 625, 650, 663, 672, 694, 807, 842, 899, 949, 981, 1014, 1052, 1105, 1152, 1169, 1194, 1243, 1258, 1272, 1306, 1322, 1344, 1384, 1479, 1490, 2178, 3049, 3090, 3179, 3187, 3460, 3504
Zero-point energy: 74.1 kcal/mol
Entropy at 298.15 K (vibrations below 60 cm^-1 counted as 60): 424.2 J/(mol K)
Rotational constants (GHz): 2.304, 0.604, 0.583

C#CC[C@@H]1N[C@@H]1S, C5H7NS

14
C#CC[C@@H]1N[C@@H]1S C5H7NS
H -1.88 2.05 0.43
H -0.84 0.27 1.52
H -0.60 -0.75 -1.37
H 2.09 0.94 -0.99
N -1.40 1.46 -0.23
C 0.05 1.54 -0.01
H -1.60 -1.50 -0.13
C -0.67 -0.96 -0.30
C 1.42 -2.41 0.49
C -0.71 0.35 0.44
S 1.01 1.55 -1.51
C 0.47 -1.77 0.12
H 2.26 -2.99 0.80
H 0.40 2.22 0.75

Harmonic vibrations (cm^-1): 45, 134, 174, 214, 300, 332, 392, 440, 542, 646, 655, 711, 795, 903, 923, 947, 951, 984, 1049, 1126, 1168, 1197, 1255, 1280, 1325, 1360, 1462, 1474, 2176, 2697, 3061, 3113, 3146, 3163, 3463, 3532
Zero-point energy: 67.4 kcal/mol
Entropy at 298.15 K (vibrations below 60 cm^-1 counted as 60): 365.9 J/(mol K)
Rotational constants (GHz): 3.295, 1.565, 1.185

C#CC[C@@H]1N[C@H]1S, C5H7NS

14
C#CC[C@@H]1N[C@H]1S C5H7NS
C -0.75 -0.20 1.14
H 1.56 0.93 0.04
H 2.86 0.14 -2.20
S 1.52 0.11 -2.26
H -1.23 -1.05 1.62
C 1.24 0.06 -0.51
C 0.04 -0.67 -0.06
C -1.75 0.80 0.78
H -3.29 2.35 0.16
N 1.37 -1.21 0.23
H -0.05 0.22 1.87
H 1.59 -1.95 -0.43
H -0.54 -1.16 -0.83
C -2.57 1.62 0.44

Harmonic vibrations (cm^-1): 62, 103, 218, 246, 287, 327, 362, 436, 510, 649, 657, 748, 804, 879, 918, 948, 985, 1023, 1080, 1126, 1158, 1188, 1273, 1280, 1315, 1332, 1467, 1481, 2178, 2692, 3053, 3098, 3152, 3173, 3464, 3511
Zero-point energy: 67.4 kcal/mol
Entropy at 298.15 K (vibrations below 60 cm^-1 counted as 60): 367.0 J/(mol K)
Rotational constants (GHz): 3.983, 1.228, 0.985

C#CC[C@@H]1N[C@H]1c1ccc(Cl)cc1, C11H10ClN

23
C#CC[C@@H]1N[C@H]1c1ccc(Cl)cc1 C11H10ClN
C 3.02 -0.18 -2.05
C 1.80 0.86 -0.27
N -1.14 -1.33 0.70
H 2.21 -2.01 -2.82
H -2.88 1.63 0.30
C -2.70 0.72 2.17
H -3.78 0.14 0.49
Cl 4.38 -0.20 -3.13
H 3.64 1.64 -1.10
C 2.89 0.85 -1.13
C -2.83 0.63 0.72
H 1.70 1.66 0.45
H -1.49 -1.40 1.65
C 1.00 -1.19 -1.24
H -0.19 0.47 1.50
C 0.85 -0.15 -0.32
H -2.44 0.80 4.43
C -2.55 0.75 3.37
C -0.32 -0.11 0.59
C 2.09 -1.20 -2.11
H 0.27 -1.99 -1.26
C -1.71 -0.15 0.06
H -1.82 -0.25 -1.01

Harmonic vibrations (cm^-1): 40, 53, 57, 122, 153, 173, 258, 281, 330, 347, 364, 406, 416, 494, 529, 629, 640, 647, 668, 685, 725, 796, 808, 842, 855, 884, 923, 956, 967, 990, 1021, 1036, 1058, 1114, 1119, 1126, 1159, 1189, 1208, 1238, 1260, 1288, 1310, 1329, 1347, 1383, 1428, 1478, 1485, 1535, 1622, 1650, 2175, 3043, 3083, 3144, 3149, 3177, 3195, 3211, 3212, 3459, 3488
Zero-point energy: 112.6 kcal/mol
Entropy at 298.15 K (vibrations below 60 cm^-1 counted as 60): 456.5 J/(mol K)
Rotational constants (GHz): 2.617, 0.267, 0.254